Proton affinities of CC(=O)OC1CCN(S(C)(=O)=O)CC1 (computed, isolated molecules, 298.15 K, ±2 kJ/mol):

| ion formed | atom | proton affinity (kJ/mol) |
| --- | --- | --- |
| CC(=[OH+])OC1CCN(S(C)(=O)=O)CC1 | O | 868 |
| CC(=O)OC1CCN(S(C)(=O)=[OH+])CC1 | O | 847 |